## Bond strengths, calculated (gas phase, 298.15 K, some bonds left out, from a machine-learned potential, ±1.9 kJ/mol)

### COC(O)=CC(C)=O

bond: radicals formed | bond dissociation enthalpy (kJ/mol)
C-O: [CH3] (methyl radical) + CC(=O)C=C([O])O | 260.1
C-O: CO[C]=CC(C)=O + [OH] (hydroxyl radical) | 527.4
C-C: [CH]=C(O)OC + C[C]=O (acetyl radical) | 479.2
C-C: COC(O)=C[C]=O + [CH3] (methyl radical) | 374.3
C-H: [CH2]OC(O)=CC(C)=O + [H] (hydrogen atom) | 418.8
O-H: COC([O])=CC(C)=O + [H] (hydrogen atom) | 356.3
C-H: COC(O)=[C]C(C)=O + [H] (hydrogen atom) | 490.5

### CSC(O)=CC(C)=O

C-S: [CH3] (methyl radical) + CC(=O)C=C(O)[S] | 303.1
C-O: CS[C]=CC(C)=O + [OH] (hydroxyl radical) | 482.2
C-C: [CH]=C(O)SC + C[C]=O (acetyl radical) | 462.7
C-C: CSC(O)=C[C]=O + [CH3] (methyl radical) | 376.7
C-H: [CH2]SC(O)=CC(C)=O + [H] (hydrogen atom) | 398.6
O-H: CSC([O])=CC(C)=O + [H] (hydrogen atom) | 369.3
C-H: CSC(O)=[C]C(C)=O + [H] (hydrogen atom) | 493.3

### NCC(=O)C=CO

C-N: [NH2] (amino radical) + [CH2]C(=O)C=CO | 335.6
C-C: [CH2]N + O=[C]C=CO | 340.9
C-C: NC[C]=O + [CH]=CO | 448.2
C-O: [CH]=CC(=O)CN + [OH] (hydroxyl radical) | 498.7
N-H: [NH]CC(=O)C=CO + [H] (hydrogen atom) | 420.2
C-H: N[CH]C(=O)C=CO + [H] (hydrogen atom) | 313.7
C-H: NCC(=O)[C]=CO + [H] (hydrogen atom) | 486.4
O-H: NCC(=O)C=C[O] + [H] (hydrogen atom) | 395.9

### NCCC(=O)C=CO

C-N: [NH2] (amino radical) + [CH2]CC(=O)C=CO | 362.7
C-C: [CH2]N + [CH2]C(=O)C=CO | 325.0
C-C: [CH2]CN + O=[C]C=CO | 375.5
C-C: NCC[C]=O + [CH]=CO | 451.5
C-O: [CH]=CC(=O)CCN + [OH] (hydroxyl radical) | 499.1
N-H: [NH]CCC(=O)C=CO + [H] (hydrogen atom) | 422.8
C-H: N[CH]CC(=O)C=CO + [H] (hydrogen atom) | 385.4
C-H: NC[CH]C(=O)C=CO + [H] (hydrogen atom) | 389.1
C-H: NCCC(=O)[C]=CO + [H] (hydrogen atom) | 486.5
O-H: NCCC(=O)C=C[O] + [H] (hydrogen atom) | 394.8